Enthalpies of homolysis, calculated (isolated molecules, 298.15 K, from a machine-learned potential, ±0.02 eV):

CCC(=O)NCC(C)=O:

bond,radicals formed,enthalpy of homolysis (eV)
N-H,CCC(=O)[N]CC(C)=O + [H] (hydrogen atom),4.697
C-H,[CH2]CC(=O)NCC(C)=O + [H] (hydrogen atom),4.402
C-N,CC[C]=O + CC(=O)C[NH],4.220
C-H,[CH2]C(=O)CNC(=O)CC + [H] (hydrogen atom),4.177
C-H,C[CH]C(=O)NCC(C)=O + [H] (hydrogen atom),4.052
C-N,CCC([NH])=O + [CH2]C(C)=O,3.954
C-C,[CH2]C (ethyl radical) + CC(=O)CN[C]=O,3.818
C-C,CCC(=O)NC[C]=O + [CH3] (methyl radical),3.775
C-C,[CH3] (methyl radical) + [CH2]C(=O)NCC(C)=O,3.742
C-H,CCC(=O)N[CH]C(C)=O + [H] (hydrogen atom),3.510
C-C,[CH2]NC(=O)CC + C[C]=O (acetyl radical),3.412

CCC(=O)NCC(N)=O:

bond,radicals formed,enthalpy of homolysis (eV)
N-H,CCC(=O)NCC([NH])=O + [H] (hydrogen atom),4.938
N-H,CCC(=O)[N]CC(N)=O + [H] (hydrogen atom),4.698
C-N,CCC(=O)NC[C]=O + [NH2] (amino radical),4.399
C-H,[CH2]CC(=O)NCC(N)=O + [H] (hydrogen atom),4.397
C-N,CC[C]=O + [NH]CC(N)=O,4.156
C-N,CCC([NH])=O + [CH2]C(N)=O,4.071
C-H,C[CH]C(=O)NCC(N)=O + [H] (hydrogen atom),4.045
C-C,[CH2]C (ethyl radical) + NC(=O)CN[C]=O,3.847
C-C,[CH3] (methyl radical) + [CH2]C(=O)NCC(N)=O,3.746
C-H,CCC(=O)N[CH]C(N)=O + [H] (hydrogen atom),3.675
C-C,[CH2]NC(=O)CC + N[C]=O,3.587